A relaxed molecule, calculated positions (Å). Atoms in the order of the SMILES, hydrogens last

C=CNC(C)=O

C1: at (2.569, 0.398, 0.112)
C2: at (1.464, -0.345, 0.117)
N3: at (0.180, 0.176, -0.029)
C4: at (-0.945, -0.610, -0.008)
C5: at (-2.247, 0.136, -0.143)
O6: at (-0.893, -1.815, 0.133)
H7: at (2.536, 1.473, -0.005)
H8: at (3.533, -0.069, 0.228)
H9: at (1.472, -1.418, 0.236)
H10: at (0.074, 1.166, -0.156)
H11: at (-2.703, 0.217, 0.843)
H12: at (-2.125, 1.136, -0.555)
H13: at (-2.914, -0.443, -0.775)

Bonds of each atom but hydrogen, with their lengths:
C1: C2 1.332, H7 1.082, H8 1.077
C2: C1 1.332, N3 1.393, H9 1.080
N3: C2 1.393, C4 1.373, H10 1.004
C4: N3 1.373, C5 1.507, O6 1.214
C5: C4 1.507, H11 1.089, H12 1.088, H13 1.086
O6: C4 1.214